# Deprotonation enthalpies of CS(=O)(=O)c1cc2ccccc2o1, calculated (isolated molecules, 298.15 K, machine-learned potential, ±0.02 eV)

ion formed: atom | deprotonation enthalpy (eV)
- [CH2-]S(=O)(=O)c1cc2ccccc2o1: C | 15.469